## Conformers, calculated (isolated molecules, atoms numbered as in the SMILES, hydrogens last, from a machine-learned potential, ±0.1 kcal/mol)

### COC[C@@H](CN)CC1CCC1

conformer	shape	relative energy (kcal/mol)
1	C1-O2-C3-C4 176°; O2-C3-C4-C5 -70°; C3-C4-C5-N6 -64°; C4-C5-N6-H20 -72°; C3-C4-C7-C8 57°	0.00
2	C1-O2-C3-C4 178°; O2-C3-C4-C5 52°; C3-C4-C5-N6 58°; C4-C5-N6-H20 -79°; C3-C4-C7-C8 173°	0.30
3	C1-O2-C3-C4 -176°; O2-C3-C4-C5 66°; C3-C4-C5-N6 65°; C4-C5-N6-H20 -168°; C3-C4-C7-C8 75°	0.65
4	C1-O2-C3-C4 -179°; O2-C3-C4-C5 -65°; C3-C4-C5-N6 -168°; C4-C5-N6-H20 71°; C3-C4-C7-C8 64°	0.71
5	C1-O2-C3-C4 -178°; O2-C3-C4-C5 -69°; C3-C4-C5-N6 74°; C4-C5-N6-H20 -47°; C3-C4-C7-C8 62°; hydrogen bond N6-H···O2 2.27 Å	0.80

### C#Cc1c[nH]c(CCCc2onc(Sc3cnn[nH]3)c2C#C)c1

conformer	shape	relative energy (kcal/mol)
1	N5-C6-C7-C8 54°; C6-C7-C8-C9 55°; C7-C8-C9-C10 -75°; C8-C9-C10-O11 -55°; N12-C13-S14-C15 -177°	0.00
2	N5-C6-C7-C8 64°; C6-C7-C8-C9 67°; C7-C8-C9-C10 -65°; C8-C9-C10-O11 126°; N12-C13-S14-C15 -19°; hydrogen bond N19-H···N12 2.06 Å	2.17
3	N5-C6-C7-C8 66°; C6-C7-C8-C9 66°; C7-C8-C9-C10 -66°; C8-C9-C10-O11 127°; N12-C13-S14-C15 5°; hydrogen bond N19-H···N12 2.12 Å	2.69
4	N5-C6-C7-C8 152°; C6-C7-C8-C9 -66°; C7-C8-C9-C10 164°; C8-C9-C10-O11 82°; N12-C13-S14-C15 -8°; hydrogen bond N19-H···N12 2.03 Å	6.57
5	N5-C6-C7-C8 62°; C6-C7-C8-C9 58°; C7-C8-C9-C10 -178°; C8-C9-C10-O11 64°; N12-C13-S14-C15 4°; hydrogen bond N19-H···N12 2.02 Å	6.82

### C#CCC(=O)N[C@@H]1CC[C@@H]2CCNC[C@@H]21

conformer	shape	relative energy (kcal/mol)
1	C2-C3-C4-O5 172°; C3-C4-N6-C7 -179°; C4-N6-C7-C8 -76°; C9 on C10 equatorial; C7 on C15 axial; hydrogen bond N6-H···N13 2.06 Å	0.00
2	C2-C3-C4-O5 175°; C3-C4-N6-C7 -176°; C4-N6-C7-C8 -73°; C9 on C10 equatorial; C7 on C15 axial; hydrogen bond N6-H···N13 2.09 Å	0.68
3	C2-C3-C4-O5 -176°; C3-C4-N6-C7 180°; C4-N6-C7-C8 -126°; C9 on C10 axial; C7 on C15 equatorial	2.76
4	C2-C3-C4-O5 -179°; C3-C4-N6-C7 179°; C4-N6-C7-C8 -84°; C9 on C10 axial; C7 on C15 equatorial	3.10

### C#CCC(=O)N[C@@H]1CC[C@H]2CCNC[C@@H]21

conformer	shape	relative energy (kcal/mol)
1	C2-C3-C4-O5 -178°; C3-C4-N6-C7 179°; C4-N6-C7-C8 -157°; C9 on C10 equatorial; C7 on C15 equatorial	0.00
2	C2-C3-C4-O5 -179°; C3-C4-N6-C7 179°; C4-N6-C7-C8 -155°; C9 on C10 equatorial; C7 on C15 equatorial	0.62
3	C2-C3-C4-O5 -179°; C3-C4-N6-C7 -180°; C4-N6-C7-C8 -105°; C9 on C10 equatorial; C7 on C15 equatorial	0.98

### C#CCC(=O)N[C@@H]1CC[C@H]2CCNC[C@H]21

conformer	shape	relative energy (kcal/mol)
1	C2-C3-C4-O5 180°; C3-C4-N6-C7 -180°; C4-N6-C7-C8 -146°; C9 on C10 equatorial; C7 on C15 axial	0.00
2	C2-C3-C4-O5 180°; C3-C4-N6-C7 -180°; C4-N6-C7-C8 -167°; C9 on C10 axial; C7 on C15 equatorial	1.67
3	C2-C3-C4-O5 -179°; C3-C4-N6-C7 180°; C4-N6-C7-C8 56°; C9 on C10 equatorial; C7 on C15 axial	2.06